## Reaction enthalpies from bond strengths (computed, isolated molecules, 298.15 K, bond dissociation enthalpies in kJ/mol, ±2 kJ/mol)

CC(=O)Nc1c[nH]c(OC(C)=O)n1 + chlorine, ClCl -> CC(=O)Nc1nc(OC(C)=O)[nH]c1Cl + hydrogen chloride, Cl: ΔH -88.0 kJ/mol
  broken: C-H in CC(=O)Nc1c[nH]c(OC(C)=O)n1 500.1, Cl-Cl in chlorine, ClCl 242.0
  formed: C-Cl in CC(=O)Nc1nc(OC(C)=O)[nH]c1Cl 399.0, H-Cl in hydrogen chloride, Cl 431.1

C#Cc1cc(C(C)C)on1 + chlorine, ClCl -> chloroacetylene, C#CCl + CC(C)c1cc(Cl)no1: ΔH -34.4 kJ/mol
  broken: C-C in C#Cc1cc(C(C)C)on1 592.1, Cl-Cl in chlorine, ClCl 242.0
  formed: C-Cl in chloroacetylene, C#CCl 458.6, C-Cl in CC(C)c1cc(Cl)no1 409.9